Effects of one substituent (calculated, isolated molecules, 298.15 K, from a machine-learned potential, ±0.5 kcal/mol)

**Bond dissociation enthalpy**

substituent: molecule, product, bond dissociation enthalpy (kcal/mol)
nitrooxy: CCCCCO[N+](=O)[O-], C[CH]CCCO[N+](=O)[O-] + [H], 98.9
acetoxy: CCCCCOC(C)=O, C[CH]CCCOC(C)=O + [H], 98.6
hydroxymethyl: CCCCCCO, C[CH]CCCCO + [H], 98.7
carboxy: CCCCCC(=O)O, C[CH]CCCC(=O)O + [H], 99.0
cyclopropyl: CCCCCC1CC1, C[CH]CCCC1CC1 + [H], 98.7

methoxy: COCC(C)CO, COCC(C)[CH]O + [H], 94.6
trifluoromethyl: CC(CO)CC(F)(F)F, CC([CH]O)CC(F)(F)F + [H], 95.5
acetoxy: CC(=O)OCC(C)CO, CC(=O)OCC(C)[CH]O + [H], 97.7
chloro: CC(CO)CCl, CC([CH]O)CCl + [H], 95.2
cyanomethyl: CC(CO)CCC#N, CC([CH]O)CCC#N + [H], 95.9

**Proton affinity**

substituent: molecule, product, proton affinity (kcal/mol)
tert-butyl: CC(C)(C)COC(=O)C(O)F, CC(C)(C)C[OH+]C(=O)C(O)F, 178.5
benzyl: O=C(OCCc1ccccc1)C(O)F, O=C([OH+]CCc1ccccc1)C(O)F, 182.0
ethyl: CCCOC(=O)C(O)F, CCC[OH+]C(=O)C(O)F, 176.2
hydroxy: O=C(OCO)C(O)F, O=C([OH+]CO)C(O)F, 171.2
fluoro: O=C(OCF)C(O)F, O=C([OH+]CF)C(O)F, 165.6